## Computed geometry of C=CC[C@@](O)(OC)B(O)O, C5H11BO4 (gas phase, Å, at the energy minimum)

21
C=CC[C@@](O)(OC)B(O)O C5H11BO4
H -1.619 -2.141 -0.551
H -2.227 1.178 -1.105
B -0.147 -1.254 -1.372
H 1.321 -1.204 0.955
H 0.963 -0.608 3.270
C -1.281 1.401 -1.598
C 1.195 -0.190 0.571
H 0.677 -1.925 -2.986
H 0.994 1.171 3.771
C 1.030 0.433 2.982
H -1.088 0.065 1.442
C -0.112 -0.132 -0.228
O -1.053 -2.261 -1.321
O -0.187 1.188 -0.725
O 0.769 -1.194 -2.371
H 2.013 0.023 -0.116
H -1.257 2.450 -1.879
H 1.240 1.836 1.442
O -1.220 -0.416 0.616
H -1.188 0.792 -2.502
C 1.177 0.788 1.704

Rotational constants (GHz): 1.883, 0.924, 0.831